Computed bond dissociation enthalpies (gas phase, 298.15 K, from a machine-learned potential, ±2 kJ/mol)

O=CC1Cc2ccccc2S1

bond	radicals formed	bond dissociation enthalpy (kJ/mol)
C-C	[CH]=O + [CH]1Cc2ccccc2S1	312
C-H	O=C[C]1Cc2ccccc2S1 + [H]	332
C-H	O=CC1[CH]c2ccccc2S1 + [H]	358
C-H	O=[C]C1Cc2ccccc2S1 + [H]	381
C-H	O=CC1Cc2[c]cccc2S1 + [H]	472
C-H	O=CC1Cc2cc[c]cc2S1 + [H]	473
C-H	O=CC1Cc2c[c]ccc2S1 + [H]	474
C-H	O=CC1Cc2ccc[c]c2S1 + [H]	475

O=CC1SCC1(O)NO

bond	radicals formed	bond dissociation enthalpy (kJ/mol)
N-O	[NH]C1(O)CSC1C=O + [OH]	272
C-N	O=CC1SC[C]1O + [NH]O	308
O-H	[O]NC1(O)CSC1C=O + [H]	329
C-C	[CH]=O + ONC1(O)[CH]SC1	331
C-H	O=C[C]1SCC1(O)NO + [H]	345
N-H	O=CC1SCC1(O)[N]O + [H]	356
C-H	O=[C]C1SCC1(O)NO + [H]	382
C-H	O=CC1S[CH]C1(O)NO + [H]	399
C-O	O=CC1SC[C]1NO + [OH]	414
O-H	[O]C1(NO)CSC1C=O + [H]	463

O=CCCOc1cnc2ccccc2c1

bond	radicals formed	bond dissociation enthalpy (kJ/mol)
C-O	[CH2]CC=O + [O]c1cnc2ccccc2c1	274
C-C	[CH2]C=O + [CH2]Oc1cnc2ccccc2c1	339
C-C	[CH]=O + [CH2]COc1cnc2ccccc2c1	350
C-H	O=[C]CCOc1cnc2ccccc2c1 + [H]	374
C-H	O=C[CH]COc1cnc2ccccc2c1 + [H]	384
C-H	O=CC[CH]Oc1cnc2ccccc2c1 + [H]	404
C-O	[O]CCC=O + [c]1cnc2ccccc2c1	429
C-H	O=CCCOc1[c]nc2ccccc2c1 + [H]	442
C-H	O=CCCOc1cnc2ccc[c]c2c1 + [H]	470
C-H	O=CCCOc1cnc2c[c]ccc2c1 + [H]	470
C-H	O=CCCOc1[c]c2ccccc2nc1 + [H]	471
C-H	O=CCCOc1cnc2cc[c]cc2c1 + [H]	472
C-H	O=CCCOc1cnc2[c]cccc2c1 + [H]	478